**Vibrations (computed, gas phase, harmonic)**

N#Cc1nnc(/C=C(\NO)[C@]23C[C@]2(C=O)CCCN3)s1, C12H13N5O2S:

Harmonic vibrations (cm^-1): 34, 43, 59, 71, 94, 102, 149, 157, 169, 195, 217, 232, 243, 296, 298, 331, 355, 372, 391, 407, 440, 480, 491, 504, 519, 535, 562, 588, 604, 621, 648, 683, 707, 734, 751, 785, 798, 804, 819, 829, 835, 873, 892, 915, 929, 955, 987, 1032, 1035, 1063, 1071, 1089, 1099, 1142, 1159, 1171, 1198, 1225, 1237, 1259, 1282, 1300, 1331, 1353, 1364, 1374, 1395, 1421, 1438, 1444, 1449, 1467, 1484, 1498, 1503, 1524, 1528, 1641, 1764, 2287, 2976, 3052, 3062, 3092, 3101, 3111, 3146, 3152, 3223, 3242, 3382, 3596, 3797
Zero-point energy: 658 kJ/mol
Entropy at 298.15 K (vibrations below 60 cm^-1 counted as 60): 568.0 J/(mol K)
Rotational constants (GHz): 0.795, 0.158, 0.145

N#Cc1nnc(CC(=O)N2CC[C@H]([N+](=O)[O-])O2)s1, C8H7N5O4S:

Harmonic vibrations (cm^-1): 20, 26, 46, 66, 75, 91, 122, 140, 165, 186, 248, 267, 272, 310, 329, 378, 444, 450, 493, 522, 549, 556, 595, 613, 632, 668, 687, 692, 741, 801, 827, 833, 880, 902, 950, 966, 988, 1027, 1096, 1105, 1115, 1160, 1196, 1208, 1209, 1240, 1259, 1282, 1308, 1341, 1344, 1365, 1402, 1429, 1446, 1449, 1491, 1496, 1533, 1625, 1748, 2290, 3062, 3076, 3099, 3130, 3145, 3164, 3170
Zero-point energy: 440 kJ/mol
Entropy at 298.15 K (vibrations below 60 cm^-1 counted as 60): 540.7 J/(mol K)
Rotational constants (GHz): 1.141, 0.169, 0.165

N#Cc1nnc(CN[C@H](CN)c2cnccn2)o1, C10H11N7O:

Harmonic vibrations (cm^-1): 7, 32, 56, 62, 83, 97, 145, 150, 167, 179, 233, 244, 262, 303, 351, 395, 416, 456, 466, 508, 543, 570, 593, 616, 649, 690, 707, 760, 784, 807, 836, 852, 868, 939, 958, 964, 985, 993, 1013, 1036, 1050, 1060, 1076, 1115, 1133, 1155, 1169, 1183, 1196, 1231, 1248, 1267, 1310, 1328, 1350, 1361, 1378, 1402, 1414, 1438, 1474, 1505, 1511, 1524, 1559, 1577, 1594, 1622, 1664, 2304, 2991, 3067, 3074, 3109, 3132, 3176, 3188, 3197, 3510, 3512, 3600
Zero-point energy: 583 kJ/mol
Entropy at 298.15 K (vibrations below 60 cm^-1 counted as 60): 535.9 J/(mol K)
Rotational constants (GHz): 0.695, 0.364, 0.289

N#Cc1nnc(F)nc1F, C4F2N4:

Harmonic vibrations (cm^-1): 87, 135, 227, 245, 354, 448, 462, 481, 512, 568, 640, 738, 752, 769, 812, 1052, 1122, 1224, 1292, 1435, 1491, 1566, 1623, 2299
Zero-point energy: 122 kJ/mol
Entropy at 298.15 K (vibrations below 60 cm^-1 counted as 60): 361.8 J/(mol K)
Rotational constants (GHz): 3.080, 1.016, 0.764

N#Cc1nnc(/N=C/c2ccc(CCO)cc2)c2cccnc12, C17H13N5O:

Harmonic vibrations (cm^-1): 19, 26, 41, 55, 59, 94, 108, 125, 134, 158, 177, 190, 217, 249, 296, 329, 331, 372, 382, 417, 431, 441, 452, 453, 466, 490, 515, 558, 566, 605, 644, 652, 661, 699, 708, 748, 753, 801, 815, 838, 844, 849, 861, 886, 901, 953, 975, 988, 1001, 1014, 1016, 1030, 1037, 1050, 1074, 1079, 1090, 1127, 1150, 1166, 1192, 1195, 1227, 1233, 1254, 1281, 1303, 1332, 1341, 1346, 1361, 1378, 1392, 1406, 1421, 1426, 1450, 1454, 1485, 1498, 1514, 1551, 1572, 1610, 1615, 1647, 1658, 1670, 2291, 3017, 3048, 3081, 3102, 3112, 3172, 3177, 3182, 3188, 3207, 3207, 3224, 3824
Zero-point energy: 717 kJ/mol
Entropy at 298.15 K (vibrations below 60 cm^-1 counted as 60): 599.8 J/(mol K)
Rotational constants (GHz): 0.729, 0.091, 0.085

N#Cc1nnc(/N=N\c2cccc3nccnc23)c(OCC=O)n1, C14H8N8O2:

Harmonic vibrations (cm^-1): 27, 36, 60, 64, 80, 89, 118, 119, 141, 155, 172, 181, 202, 236, 266, 302, 321, 379, 405, 425, 444, 461, 469, 496, 497, 519, 544, 556, 571, 592, 639, 658, 686, 688, 715, 718, 770, 780, 793, 803, 834, 845, 866, 876, 897, 913, 941, 999, 1006, 1010, 1028, 1063, 1083, 1104, 1117, 1129, 1163, 1209, 1224, 1242, 1261, 1299, 1318, 1327, 1384, 1388, 1390, 1407, 1416, 1429, 1434, 1470, 1496, 1526, 1565, 1585, 1595, 1607, 1615, 1648, 1806, 2298, 2949, 3061, 3122, 3176, 3196, 3205, 3207, 3218
Zero-point energy: 569 kJ/mol
Entropy at 298.15 K (vibrations below 60 cm^-1 counted as 60): 593.2 J/(mol K)
Rotational constants (GHz): 0.379, 0.194, 0.191